A relaxed molecule, calculated positions (Å). Atoms in no particular order

atom x y z
O1 1.640 -2.636 0.920
C2 -0.656 1.072 -1.236
C3 0.782 1.285 -0.858
H4 -1.115 -2.152 0.565
O5 0.012 0.679 1.785
H6 -2.441 2.018 -2.142
O7 -1.268 0.045 -1.041
H8 1.270 -0.837 -0.721
S9 0.849 -1.837 1.886
C10 0.645 -0.138 1.174
C11 1.346 0.079 -0.137
H12 0.836 2.188 -0.246
H13 -1.042 -3.236 1.991
H14 -1.488 -1.515 2.202
H15 2.410 0.207 0.080
C16 -0.894 -2.222 1.628
H17 1.343 1.506 -1.768
C18 -1.384 2.226 -1.911
O19 -0.842 3.269 -2.170

Bonds of each atom but hydrogen, with their lengths:
O1: S9 1.482
C2: C3 1.502, O7 1.211, C18 1.522
C3: C2 1.502, C11 1.514, H12 1.092, H17 1.092
O5: C10 1.201
O7: C2 1.211
S9: O1 1.482, C10 1.853, C16 1.804
C10: O5 1.201, S9 1.853, C11 1.502
C11: C3 1.514, H8 1.089, C10 1.502, H15 1.093
C16: H4 1.088, S9 1.804, H13 1.087, H14 1.087
C18: C2 1.522, H6 1.102, O19 1.204
O19: C18 1.204

Double bonds: O1=S9, C2=O7, O5=C10, C18=O19

SMILES: C[S@@](=O)C(=O)CCC(=O)C=O

Atoms in the order of the SMILES: C16, S9, O1, C10, O5, C11, C3, C2, O7, C18, O19